Reaction enthalpies from bond strengths (computed, gas phase, 298.15 K, bond dissociation enthalpies in kJ/mol, ±2 kJ/mol)

CC(=O)CC=COP(=O)(O)O + [H][H] -> O=CCC=COP(=O)(O)O + C; broken C-C in CC(=O)CC=COP(=O)(O)O 368, H-H in [H][H] 435; formed C-H in O=CCC=COP(=O)(O)O 364, C-H in C 438; ΔH 803 - 802 = 1 kJ/mol

CC(=O)OC=COP(=O)(O)O + O -> CC(=O)OC=CO + O=P(O)(O)O; broken C-O in CC(=O)OC=COP(=O)(O)O 448, O-H in O 496; formed C-O in CC(=O)OC=CO 465, O-H in O=P(O)(O)O 480; ΔH 944 - 945 = -1 kJ/mol